## Reaction energies (calculated, isolated molecules, 298.15 K, machine-learned potential, ±0.6 kcal/mol)

{"reaction": "C=CCC=CCCN + BrBr → NCCC=CCC(Br)CBr", "delta_h_kcal_per_mol": -31.3, "gibbs_energy_of_reaction_kcal_per_mol": -18.9}
{"reaction": "C=CCC=CCCN + O → C=CCCC(O)CCN", "delta_h_kcal_per_mol": -10.6, "gibbs_energy_of_reaction_kcal_per_mol": 1.4}
{"reaction": "C=CCC=CCCN + C → C=CCC=CC + CCN", "delta_h_kcal_per_mol": 3.1, "gibbs_energy_of_reaction_kcal_per_mol": 0.8}
{"reaction": "C=CCC=CCCN + C=CC=C → NCCC=CCC1CC=CCC1", "delta_h_kcal_per_mol": -39.5, "gibbs_energy_of_reaction_kcal_per_mol": -24.4}
{"reaction": "C=CCC=CCCN + ClCl → C=CCC=CC(Cl)CN + Cl", "delta_h_kcal_per_mol": -31.4, "gibbs_energy_of_reaction_kcal_per_mol": -30.8}
{"reaction": "C=CCC=CCCN + C=CC=C → C=CCC1CC=CCC1CCN", "delta_h_kcal_per_mol": -37.3, "gibbs_energy_of_reaction_kcal_per_mol": -22.1}
{"reaction": "C=CCC=CCCN + ClCl → C=CCC=CCC(N)Cl + Cl", "delta_h_kcal_per_mol": -35.6, "gibbs_energy_of_reaction_kcal_per_mol": -34.5}
{"reaction": "C=CCC=CCCN + Br → C=CCCC(Br)CCN", "delta_h_kcal_per_mol": -17.8, "gibbs_energy_of_reaction_kcal_per_mol": -6.5}
{"reaction": "CC(=O)CC=CCCN + O → CC(=O)CC(O)CCCN", "delta_h_kcal_per_mol": -11.5, "gibbs_energy_of_reaction_kcal_per_mol": 0.2}
{"reaction": "CC(=O)CC=CCCN + CN → CN=C(C)CC=CCCN + O", "delta_h_kcal_per_mol": 0.5, "gibbs_energy_of_reaction_kcal_per_mol": 0.7}
{"reaction": "CC(=O)CC=CCCN + Br → CC(=O)CCC(Br)CCN", "delta_h_kcal_per_mol": -16.7, "gibbs_energy_of_reaction_kcal_per_mol": -6.7}
{"reaction": "CC(=O)CC=CCCN + O → CC(=O)CCC(O)CCN", "delta_h_kcal_per_mol": -12.8, "gibbs_energy_of_reaction_kcal_per_mol": -1.2}
{"reaction": "CC(=O)CC=CCCN + C → CC=CCC(C)=O + CCN", "delta_h_kcal_per_mol": 4.2, "gibbs_energy_of_reaction_kcal_per_mol": 0.9}
{"reaction": "CC(=O)CC=CCCN + C=CC=C → CC(=O)CC1CC=CCC1CCN", "delta_h_kcal_per_mol": -37.1, "gibbs_energy_of_reaction_kcal_per_mol": -22.3}
{"reaction": "CC(=O)CC=CCCN + C → CC=O + CCC=CCCN", "delta_h_kcal_per_mol": 10.2, "gibbs_energy_of_reaction_kcal_per_mol": 7.3}
{"reaction": "CC(=O)CC=CCCN + [H][H] → CC(=O)CCCCCN", "delta_h_kcal_per_mol": -27.8, "gibbs_energy_of_reaction_kcal_per_mol": -19.2}